A relaxed molecule, computed positions (Å). Atoms in the order of the SMILES, hydrogens last

OCc1cc(-c2cccs2)[nH]n1

Aromatic bonds: C3:C4, C3:N12, C4:C5, C5:N11, C6:C7, C6:S10, C7:C8, C8:C9, C9:S10, N11:N12

Angles: O1–C2–C3 112°, C2–C3–C4 130°, C2–C3–N12 119°, C4–C3–N12 111°, C3–C4–C5 105°, C4–C5–C6 132°, C4–C5–N11 106°, C6–C5–N11 122°, C5–C6–C7 128°, C5–C6–S10 121°, C7–C6–S10 111°, C6–C7–C8 113°, C7–C8–C9 112°, C8–C9–S10 112°, C6–S10–C9 92°, C5–N11–N12 113°, C3–N12–N11 105°

20
OCc1cc(-c2cccs2)[nH]n1
O -2.893 0.586 -3.360
C -2.927 0.693 -1.955
C -1.601 0.381 -1.334
C -1.210 0.432 0.019
C 0.110 0.026 0.022
C 1.071 -0.141 1.096
C 2.121 -1.021 1.173
C 2.852 -0.898 2.383
C 2.342 0.068 3.203
S 0.985 0.841 2.506
N 0.423 -0.237 -1.270
N -0.604 -0.023 -2.110
H -2.023 0.249 -3.594
H -3.224 1.708 -1.682
H -3.682 0.012 -1.553
H -1.802 0.699 0.876
H 2.338 -1.749 0.406
H 3.707 -1.504 2.637
H 2.692 0.367 4.176
H 1.322 -0.488 -1.639